Isomers (calculated, gas phase, 298.15 K)

**C9H11NO3S (±3 kJ/mol)**

isomer	relative enthalpy (kJ/mol)
NC(=O)[C@@H](O)CC(=O)Cc1cccs1	0
Nc1ccc(COC(=O)OCS)cc1	10
O=CCNS(=O)(=O)Cc1ccccc1	87
CS(=O)(=O)C/C(O)=C/c1ccncc1	107
CS(=O)(=O)[C@@H]1Nc2ccccc2CO1	108
CSC[C@@H](O)c1ccc([N+](=O)[O-])cc1	301

**C16H20FNSi (±1.2 kJ/mol)**

isomer	relative enthalpy (kJ/mol)
C=C[C@@]1(C#N)Cc2ccc([Si](C)(C)C)cc2[C@@H](F)C1	0
C=C[C@@]1(C#N)Cc2ccc([Si](C)(C)C)cc2[C@H](F)C1	4

**C7H15NO2Si (±2 kJ/mol)**

isomer	relative enthalpy (kJ/mol)
CC(=O)N/C=C\O[Si](C)(C)C	0
C[Si](C)(C)CC(=O)CC(N)=O	22
C[Si](C)(C)/C=N/CCC(=O)O	112
CO/C=N/C(=O)C[Si](C)(C)C	124
C[Si](C)(C)/C(O)=C/C(=O)CN	130
CC(=O)CCN(C)C(=O)C[SiH3]	201